# Computed enthalpies of isomers of C5H12N2 (gas phase, 298.15 K, ±0.014 eV)

isomer: ΔH relative to the lowest isomer listed (eV)
- C[C@H]1CCNCN1: 0.000
- NC[C@H]1CCNC1: 0.199
- NNC1CCCC1: 0.788
- C[C@H]1CCN(N)C1: 0.858